Heats of reaction, calculated (isolated molecules, 298.15 K, ±0.4 to 1.3 kcal/mol):

{"reaction": "O=[N+]([O-])c1cocc1Br + 3 [H][H] ⇌ Nc1cocc1Br + 2 O", "type": "reduction of the nitro group with hydrogen", "heat_of_reaction_kcal_per_mol": -113.5}
{"reaction": "O=[N+]([O-])c1cocc1Br + ClCl ⇌ O=[N+]([O-])c1c(Br)coc1Cl + Cl", "type": "chlorination of the aromatic ring", "heat_of_reaction_kcal_per_mol": -23.3}
{"reaction": "O=[N+]([O-])c1cocc1Br + ClCl ⇌ O=[N+]([O-])c1coc(Cl)c1Br + Cl", "type": "chlorination of the aromatic ring", "heat_of_reaction_kcal_per_mol": -25.2}
{"reaction": "O=[N+]([O-])c1cocc1Br + O[N+](=O)[O-] ⇌ O=[N+]([O-])c1coc([N+](=O)[O-])c1Br + O", "type": "nitration of the aromatic ring with nitric acid", "heat_of_reaction_kcal_per_mol": -19.0}
{"reaction": "O=[N+]([O-])c1cocc1Br + Cl ⇌ O=[N+]([O-])c1cocc1Cl + Br", "type": "exchange of bromine for chlorine", "heat_of_reaction_kcal_per_mol": 1.7}
{"reaction": "O=[N+]([O-])c1cocc1Br + O[N+](=O)[O-] ⇌ O=[N+]([O-])c1occ(Br)c1[N+](=O)[O-] + O", "type": "nitration of the aromatic ring with nitric acid", "heat_of_reaction_kcal_per_mol": -15.3}
{"reaction": "N#CCC1C=C1[N+](=O)[O-] + O ⇌ NC(=O)CC1C=C1[N+](=O)[O-]", "type": "addition of water to the C≡N bond", "heat_of_reaction_kcal_per_mol": -20.0}
{"reaction": "N#CCC1C=C1[N+](=O)[O-] + C ⇌ C#N + CCC1C=C1[N+](=O)[O-]", "type": "exchange of groups with methane", "heat_of_reaction_kcal_per_mol": 7.7}
{"reaction": "N#CCC1C=C1[N+](=O)[O-] + BrBr ⇌ N#CCC1C(Br)C1(Br)[N+](=O)[O-]", "type": "addition of bromine to the C=C bond", "heat_of_reaction_kcal_per_mol": -49.2}
{"reaction": "N#CCC1C=C1[N+](=O)[O-] + Br ⇌ N#CCC1C(Br)C1[N+](=O)[O-]", "type": "addition of hydrogen bromide to the C=C bond", "heat_of_reaction_kcal_per_mol": -45.7}
{"reaction": "N#CCC1C=C1[N+](=O)[O-] + Br ⇌ N#CCC1CC1(Br)[N+](=O)[O-]", "type": "addition of hydrogen bromide to the C=C bond", "heat_of_reaction_kcal_per_mol": -43.1}
{"reaction": "N#CCC1C=C1[N+](=O)[O-] + Cl ⇌ N#CCC1CC1(Cl)[N+](=O)[O-]", "type": "addition of hydrogen chloride to the C=C bond", "heat_of_reaction_kcal_per_mol": -41.9}
{"reaction": "N#CCC1C=C1[N+](=O)[O-] + C ⇌ CC#N + CC1C=C1[N+](=O)[O-]", "type": "exchange of groups with methane", "heat_of_reaction_kcal_per_mol": 0.0}
{"reaction": "N#CCC1C=C1[N+](=O)[O-] + O ⇌ N#CCC1CC1(O)[N+](=O)[O-]", "type": "addition of water to the C=C bond", "heat_of_reaction_kcal_per_mol": -46.0}
{"reaction": "C=CC(c1cncn1CS(=O)(=O)NP(C)CCCO)S(=O)(=O)NC + O[N+](=O)[O-] ⇌ C=CC(c1c([N+](=O)[O-])ncn1CS(=O)(=O)NP(C)CCCO)S(=O)(=O)NC + O", "type": "nitration of the aromatic ring with nitric acid", "heat_of_reaction_kcal_per_mol": -21.7}
{"reaction": "C=CC(c1cncn1CS(=O)(=O)NP(C)CCCO)S(=O)(=O)NC + Br ⇌ CNS(=O)(=O)C(CCBr)c1cncn1CS(=O)(=O)NP(C)CCCO", "type": "addition of hydrogen bromide to the C=C bond", "heat_of_reaction_kcal_per_mol": -10.8}
{"reaction": "C=CC(c1cncn1CS(=O)(=O)NP(C)CCCO)S(=O)(=O)NC + Br ⇌ CNS(=O)(=O)C(c1cncn1CS(=O)(=O)NP(C)CCCO)C(C)Br", "type": "addition of hydrogen bromide to the C=C bond", "heat_of_reaction_kcal_per_mol": -6.9}
{"reaction": "C=CC(c1cncn1CS(=O)(=O)NP(C)CCCO)S(=O)(=O)NC + O ⇌ CNS(=O)(=O)C(c1cncn1CS(=O)(=O)NP(C)CCCO)C(C)O", "type": "addition of water to the C=C bond", "heat_of_reaction_kcal_per_mol": -11.6}
{"reaction": "C=CC(c1cncn1CS(=O)(=O)NP(C)CCCO)S(=O)(=O)NC + ClCl ⇌ C=CC(c1cncn1C(Cl)S(=O)(=O)NP(C)CCCO)S(=O)(=O)NC + Cl", "type": "chlorination of a saturated carbon", "heat_of_reaction_kcal_per_mol": -17.1}
{"reaction": "C=CC(c1cncn1CS(=O)(=O)NP(C)CCCO)S(=O)(=O)NC + [H][H] ⇌ CCC(c1cncn1CS(=O)(=O)NP(C)CCCO)S(=O)(=O)NC", "type": "hydrogenation of the C=C bond", "heat_of_reaction_kcal_per_mol": -28.9}
{"reaction": "C=CC(c1cncn1CS(=O)(=O)NP(C)CCCO)S(=O)(=O)NC + Cl ⇌ CNS(=O)(=O)C(c1cncn1CS(=O)(=O)NP(C)CCCO)C(C)Cl", "type": "addition of hydrogen chloride to the C=C bond", "heat_of_reaction_kcal_per_mol": -10.0}
{"reaction": "C=CC(c1cncn1CS(=O)(=O)NP(C)CCCO)S(=O)(=O)NC + C ⇌ C=CC(c1cncn1CS(=O)(=O)NP(C)CC)S(=O)(=O)NC + CCO", "type": "exchange of groups with methane", "heat_of_reaction_kcal_per_mol": 7.6}
{"reaction": "NC(=O)CCl + C ⇌ CC(N)=O + CCl", "type": "exchange of groups with methane", "heat_of_reaction_kcal_per_mol": 2.8}
{"reaction": "NC(=O)CCl + O ⇌ N + O=C(O)CCl", "type": "hydrolysis of the C(=O)-N bond", "heat_of_reaction_kcal_per_mol": 4.6}
{"reaction": "NC(=O)CCl + C ⇌ CCCl + NC=O", "type": "exchange of groups with methane", "heat_of_reaction_kcal_per_mol": 6.6}
{"reaction": "NC(=O)CCl + ClCl ⇌ NC(=O)C(Cl)Cl + Cl", "type": "chlorination of a saturated carbon", "heat_of_reaction_kcal_per_mol": -23.1}
{"reaction": "NC(=O)CCl + O ⇌ NC(=O)CO + Cl", "type": "exchange of chlorine for hydroxyl", "heat_of_reaction_kcal_per_mol": 3.6}
{"reaction": "C#CC1CCC(F)(C(=O)c2cnc(Cl)cn2)C1 + O ⇌ C#CC1CCC(F)(C(O)(O)c2cnc(Cl)cn2)C1", "type": "hydration of the carbonyl group", "heat_of_reaction_kcal_per_mol": -9.6}
{"reaction": "C#CC1CCC(F)(C(=O)c2cnc(Cl)cn2)C1 + ClCl ⇌ C#CC1CCC(F)(C(=O)c2ncc(Cl)nc2Cl)C1 + Cl", "type": "chlorination of the aromatic ring", "heat_of_reaction_kcal_per_mol": -25.9}
{"reaction": "C#CC1CCC(F)(C(=O)c2cnc(Cl)cn2)C1 + O[N+](=O)[O-] ⇌ C#CC1CCC(F)(C(=O)c2cnc(Cl)c([N+](=O)[O-])n2)C1 + O", "type": "nitration of the aromatic ring with nitric acid", "heat_of_reaction_kcal_per_mol": -20.9}
{"reaction": "C#CC1CCC(F)(C(=O)c2cnc(Cl)cn2)C1 + ClCl ⇌ C#CC1CCC(F)(C(=O)c2cnc(Cl)cn2)C1Cl + Cl", "type": "chlorination of a saturated carbon", "heat_of_reaction_kcal_per_mol": -28.2}
{"reaction": "C#CC1CCC(F)(C(=O)c2cnc(Cl)cn2)C1 + [H][H] ⇌ C#CC1CCC(F)(C(O)c2cnc(Cl)cn2)C1", "type": "hydrogenation of the C=O bond", "heat_of_reaction_kcal_per_mol": -21.7}
{"reaction": "C#CC1CCC(F)(C(=O)c2cnc(Cl)cn2)C1 + ClCl ⇌ C#CC1CCC(F)(C(=O)c2cnc(Cl)c(Cl)n2)C1 + Cl", "type": "chlorination of the aromatic ring", "heat_of_reaction_kcal_per_mol": -28.0}
{"reaction": "C#CC1CCC(F)(C(=O)c2cnc(Cl)cn2)C1 + CO ⇌ C#CC1CCC(F)(C(O)(OC)c2cnc(Cl)cn2)C1", "type": "addition of methanol to the carbonyl group", "heat_of_reaction_kcal_per_mol": -13.2}
{"reaction": "C#CC1CCC(F)(C(=O)c2cnc(Cl)cn2)C1 + NO ⇌ C#CC1CCC(F)(C(=NO)c2cnc(Cl)cn2)C1 + O", "type": "oxime formation", "heat_of_reaction_kcal_per_mol": -10.6}
{"reaction": "C=CCC(C)=CB(O)O + ClCl ⇌ C=CCC(=CB(O)O)CCl + Cl", "type": "chlorination of a saturated carbon", "heat_of_reaction_kcal_per_mol": -27.5}
{"reaction": "C=CCC(C)=CB(O)O + C ⇌ C=CCC + CC=CB(O)O", "type": "exchange of groups with methane", "heat_of_reaction_kcal_per_mol": 5.0}
{"reaction": "C=CCC(C)=CB(O)O + [H][H] ⇌ CCCC(C)=CB(O)O", "type": "hydrogenation of the C=C bond", "heat_of_reaction_kcal_per_mol": -29.7}
{"reaction": "C=CCC(C)=CB(O)O + ClCl ⇌ C=CC(Cl)C(C)=CB(O)O + Cl", "type": "chlorination of a saturated carbon", "heat_of_reaction_kcal_per_mol": -28.9}
{"reaction": "C=CCC(C)=CB(O)O + Cl ⇌ C=CCC(C)(Cl)CB(O)O", "type": "addition of hydrogen chloride to the C=C bond", "heat_of_reaction_kcal_per_mol": -16.7}
{"reaction": "C=CCC(C)=CB(O)O + Br ⇌ CC(=CB(O)O)CCCBr", "type": "addition of hydrogen bromide to the C=C bond", "heat_of_reaction_kcal_per_mol": -17.0}
{"reaction": "C=CCC(C)=CB(O)O + C=CC=C ⇌ C=CCC1(C)CC=CCC1B(O)O", "type": "Diels-Alder reaction with 1,3-butadiene", "heat_of_reaction_kcal_per_mol": -35.6}
{"reaction": "C=CCC(C)=CB(O)O + BrBr ⇌ CC(=CB(O)O)CC(Br)CBr", "type": "addition of bromine to the C=C bond", "heat_of_reaction_kcal_per_mol": -29.6}
{"reaction": "C#CCC(CCN)=NC + C ⇌ C#CC + CN=C(C)CCN", "type": "exchange of groups with methane", "heat_of_reaction_kcal_per_mol": -0.1}
{"reaction": "C#CCC(CCN)=NC + [H][H] ⇌ C=CCC(CCN)=NC", "type": "hydrogenation of the C#C bond to C=C", "heat_of_reaction_kcal_per_mol": -40.8}
{"reaction": "C#CCC(CCN)=NC + [H][H] ⇌ C#CCC(CCN)NC", "type": "hydrogenation of the C=N bond", "heat_of_reaction_kcal_per_mol": -20.8}
{"reaction": "C#CCC(CCN)=NC + ClCl ⇌ C#CC(Cl)C(CCN)=NC + Cl", "type": "chlorination of a saturated carbon", "heat_of_reaction_kcal_per_mol": -24.8}
{"reaction": "C#CCC(CCN)=NC + ClCl ⇌ C#CCC(CCN)=NCCl + Cl", "type": "chlorination of a saturated carbon", "heat_of_reaction_kcal_per_mol": -28.3}
{"reaction": "C#CCC(CCN)=NC + C ⇌ C#CCC + CN=CCCN", "type": "exchange of groups with methane", "heat_of_reaction_kcal_per_mol": 3.1}
{"reaction": "N#CCNC(=O)NCC(=O)O + C ⇌ CCNC(=O)NCC#N + O=CO", "type": "exchange of groups with methane", "heat_of_reaction_kcal_per_mol": 9.0}
{"reaction": "N#CCNC(=O)NCC(=O)O ⇌ CNC(=O)NCC#N + O=C=O", "type": "loss of carbon dioxide", "heat_of_reaction_kcal_per_mol": -5.6}
{"reaction": "N#CCNC(=O)NCC(=O)O + C ⇌ CC(=O)O + CNC(=O)NCC#N", "type": "exchange of groups with methane", "heat_of_reaction_kcal_per_mol": 3.5}
{"reaction": "N#CCNC(=O)NCC(=O)O + ClCl ⇌ N#CC(Cl)NC(=O)NCC(=O)O + Cl", "type": "chlorination of a saturated carbon", "heat_of_reaction_kcal_per_mol": -23.8}
{"reaction": "N#CCNC(=O)NCC(=O)O + CN ⇌ CNC(=O)CNC(=O)NCC#N + O", "type": "condensation of the acid with methylamine", "heat_of_reaction_kcal_per_mol": -8.0}
{"reaction": "N#CCNC(=O)NCC(=O)O + ClCl ⇌ N#CCNC(=O)NC(Cl)C(=O)O + Cl", "type": "chlorination of a saturated carbon", "heat_of_reaction_kcal_per_mol": -26.3}
{"reaction": "N#CCNC(=O)NCC(=O)O + O ⇌ N#CCNC(=O)O + NCC(=O)O", "type": "hydrolysis of the C(=O)-N bond", "heat_of_reaction_kcal_per_mol": 4.0}
{"reaction": "N#CCNC(=O)NCC(=O)O + O ⇌ NC(=O)CNC(=O)NCC(=O)O", "type": "addition of water to the C≡N bond", "heat_of_reaction_kcal_per_mol": -22.6}
{"reaction": "CC(CN)c1cc(F)c2ccccc2c1 + ClCl ⇌ CC(Cl)(CN)c1cc(F)c2ccccc2c1 + Cl", "type": "chlorination of a saturated carbon", "heat_of_reaction_kcal_per_mol": -31.0}
{"reaction": "CC(CN)c1cc(F)c2ccccc2c1 + C ⇌ CC(C)c1cc(F)c2ccccc2c1 + CN", "type": "exchange of groups with methane", "heat_of_reaction_kcal_per_mol": 5.5}
{"reaction": "CC(CN)c1cc(F)c2ccccc2c1 + O[N+](=O)[O-] ⇌ CC(CN)c1cc(F)c2cc([N+](=O)[O-])ccc2c1 + O", "type": "nitration of the aromatic ring with nitric acid", "heat_of_reaction_kcal_per_mol": -30.2}
{"reaction": "CC(CN)c1cc(F)c2ccccc2c1 + O[N+](=O)[O-] ⇌ CC(CN)c1cc(F)c2ccc([N+](=O)[O-])cc2c1 + O", "type": "nitration of the aromatic ring with nitric acid", "heat_of_reaction_kcal_per_mol": -30.0}
{"reaction": "CC(CN)c1cc(F)c2ccccc2c1 + ClCl ⇌ CC(CN)c1cc(F)c2ccc(Cl)cc2c1 + Cl", "type": "chlorination of the aromatic ring", "heat_of_reaction_kcal_per_mol": -29.4}
{"reaction": "CC(CN)c1cc(F)c2ccccc2c1 + ClCl ⇌ CC(CN)c1cc(F)c2ccccc2c1Cl + Cl", "type": "chlorination of the aromatic ring", "heat_of_reaction_kcal_per_mol": -27.6}
{"reaction": "CC(CN)c1cc(F)c2ccccc2c1 + C ⇌ CC + NCCc1cc(F)c2ccccc2c1", "type": "exchange of groups with methane", "heat_of_reaction_kcal_per_mol": 4.0}
{"reaction": "CC(CN)c1cc(F)c2ccccc2c1 + ClCl ⇌ NCC(CCl)c1cc(F)c2ccccc2c1 + Cl", "type": "chlorination of a saturated carbon", "heat_of_reaction_kcal_per_mol": -27.5}
{"reaction": "CC(=O)NC(F)CCCO + C ⇌ CCC(F)NC(C)=O + CCO", "type": "exchange of groups with methane", "heat_of_reaction_kcal_per_mol": 5.1}
{"reaction": "CC(=O)NC(F)CCCO ⇌ C=CCC(F)NC(C)=O + O", "type": "loss of water", "heat_of_reaction_kcal_per_mol": 11.4}
{"reaction": "CC(=O)NC(F)CCCO + ClCl ⇌ CC(=O)NC(F)CC(Cl)CO + Cl", "type": "chlorination of a saturated carbon", "heat_of_reaction_kcal_per_mol": -29.1}
{"reaction": "CC(=O)NC(F)CCCO + ClCl ⇌ O=C(CCl)NC(F)CCCO + Cl", "type": "chlorination of a saturated carbon", "heat_of_reaction_kcal_per_mol": -24.4}
{"reaction": "CC(=O)NC(F)CCCO ⇌ CC(=O)NC(F)CCC=O + [H][H]", "type": "loss of hydrogen from the alcohol", "heat_of_reaction_kcal_per_mol": 16.8}
{"reaction": "CC(=O)NC(F)CCCO + O ⇌ CC(=O)O + NC(F)CCCO", "type": "hydrolysis of the C(=O)-N bond", "heat_of_reaction_kcal_per_mol": 1.3}
{"reaction": "CC#CC1=NCCO1 + C ⇌ C#CC1=NCCO1 + CC", "type": "exchange of groups with methane", "heat_of_reaction_kcal_per_mol": 8.5}
{"reaction": "CC#CC1=NCCO1 + ClCl ⇌ CC#CC1=NC(Cl)CO1 + Cl", "type": "chlorination of a saturated carbon", "heat_of_reaction_kcal_per_mol": -30.6}
{"reaction": "CC#CC1=NCCO1 + [H][H] ⇌ CC#CC1NCCO1", "type": "hydrogenation of the C=N bond", "heat_of_reaction_kcal_per_mol": -9.7}
{"reaction": "CC#CC1=NCCO1 + [H][H] ⇌ CC=CC1=NCCO1", "type": "hydrogenation of the C#C bond to C=C", "heat_of_reaction_kcal_per_mol": -45.0}
{"reaction": "CC#CC1=NCCO1 + ClCl ⇌ ClCC#CC1=NCCO1 + Cl", "type": "chlorination of a saturated carbon", "heat_of_reaction_kcal_per_mol": -22.8}
{"reaction": "CC(CCCO)OC(=O)CBr + ClCl ⇌ O=C(CBr)OC(CCl)CCCO + Cl", "type": "chlorination of a saturated carbon", "heat_of_reaction_kcal_per_mol": -26.0}
{"reaction": "CC(CCCO)OC(=O)CBr + C ⇌ CBr + CC(=O)OC(C)CCCO", "type": "exchange of groups with methane", "heat_of_reaction_kcal_per_mol": 0.3}
{"reaction": "CC(CCCO)OC(=O)CBr + O ⇌ CC(O)CCCO + O=C(O)CBr", "type": "hydrolysis of the C(=O)-O bond", "heat_of_reaction_kcal_per_mol": 5.1}
{"reaction": "CC(CCCO)OC(=O)CBr ⇌ CC(CCC=O)OC(=O)CBr + [H][H]", "type": "loss of hydrogen from the alcohol", "heat_of_reaction_kcal_per_mol": 16.3}
{"reaction": "CC(CCCO)OC(=O)CBr + Cl ⇌ CC(CCCO)OC(=O)CCl + Br", "type": "exchange of bromine for chlorine", "heat_of_reaction_kcal_per_mol": 2.5}
{"reaction": "CC(CCCO)OC(=O)CBr + N ⇌ CC(CCCO)OC(=O)CN + Br", "type": "exchange of bromine for amino", "heat_of_reaction_kcal_per_mol": 2.1}
{"reaction": "CC(CCCO)OC(=O)CBr ⇌ C=CCC(C)OC(=O)CBr + O", "type": "loss of water", "heat_of_reaction_kcal_per_mol": 9.3}
{"reaction": "CC(CCCO)OC(=O)CBr + ClCl ⇌ CC(CCC(O)Cl)OC(=O)CBr + Cl", "type": "chlorination of a saturated carbon", "heat_of_reaction_kcal_per_mol": -33.9}